**Tautomeric equilibria, computed (gas phase, 298.15 K, machine-learned potential, ±0.6 kcal/mol)**

tautomer A               tautomer B               ΔH (A to B) (kcal/mol)  ΔG (A to B) (kcal/mol)  B at equilibrium (%)
CC=CC(=CO)[Si](C)(C)C    CC=CC(C=O)[Si](C)(C)C    -4.8                    -5.5                    >99
CCC(C=Cc1ccc(OC)cc1)=CO  CCC(C=O)C=Cc1ccc(OC)cc1  -3.1                    -3.7                    >99